## Vibrations, computed (isolated molecules, harmonic)

### NC(=O)[C@H]1[C@H]2CCC[C@@H]2[C@H](C(=O)O)CCC[C@H]1Cl, C13H20ClNO3

Vibrational wavenumbers, cm⁻¹: 31, 45, 62, 67, 101, 125, 148, 155, 170, 192, 214, 239, 243, 267, 310, 330, 342, 354, 386, 428, 438, 470, 487, 540, 565, 592, 602, 631, 673, 701, 723, 752, 774, 790, 820, 832, 847, 876, 895, 935, 945, 967, 970, 995, 1023, 1052, 1061, 1078, 1096, 1100, 1122, 1134, 1140, 1151, 1170, 1191, 1205, 1221, 1244, 1258, 1272, 1280, 1290, 1303, 1313, 1318, 1328, 1330, 1337, 1355, 1360, 1370, 1375, 1387, 1395, 1404, 1412, 1440, 1465, 1487, 1495, 1495, 1496, 1501, 1517, 1631, 1756, 1800, 3015, 3022, 3028, 3035, 3047, 3054, 3060, 3061, 3063, 3073, 3079, 3083, 3086, 3095, 3111, 3117, 3119, 3591, 3728, 3768
Zero-point energy: 857.8 kJ/mol
Entropy at 298.15 K (vibrations below 60 cm^-1 counted as 60): 556.8 J/(mol K)
Rotational constants (GHz): 0.555, 0.310, 0.251

### C[C@H](OCCN1CCCNC1)c1ccccc1, C14H22N2O

Vibrational wavenumbers, cm⁻¹: 13, 24, 26, 56, 91, 123, 146, 168, 211, 233, 238, 256, 278, 313, 348, 400, 410, 442, 462, 493, 508, 533, 568, 618, 629, 639, 713, 766, 774, 780, 813, 833, 863, 870, 889, 906, 925, 932, 986, 991, 1007, 1014, 1024, 1028, 1042, 1048, 1076, 1083, 1096, 1102, 1117, 1147, 1158, 1165, 1172, 1174, 1194, 1220, 1230, 1239, 1243, 1286, 1313, 1324, 1344, 1347, 1350, 1358, 1363, 1375, 1388, 1393, 1397, 1405, 1408, 1447, 1479, 1486, 1487, 1488, 1491, 1497, 1502, 1503, 1514, 1529, 1531, 1635, 1653, 2969, 2982, 3006, 3020, 3021, 3028, 3042, 3045, 3047, 3076, 3082, 3088, 3093, 3116, 3129, 3134, 3167, 3177, 3187, 3195, 3207, 3521
Zero-point energy: 912.0 kJ/mol
Entropy at 298.15 K (vibrations below 60 cm^-1 counted as 60): 536.1 J/(mol K)
Rotational constants (GHz): 0.839, 0.220, 0.193